**Heats of reaction, computed (gas phase, 298.15 K, ±5 kJ/mol)**

reaction: type; reaction enthalpy (kJ/mol)
O=S(=O)(Cc1ccnnc1C(F)(F)F)C1CCCC2OCCC21 + chlorine (ClCl) = O=S(=O)(Cc1cc(Cl)nnc1C(F)(F)F)C1CCCC2OCCC21 + hydrogen chloride (Cl): chlorination of the aromatic ring; -115
O=S(=O)(Cc1ccnnc1C(F)(F)F)C1CCCC2OCCC21 + methane (C) = Cc1nnccc1CS(=O)(=O)C1CCCC2OCCC21 + fluoroform (FC(F)F): exchange of groups with methane; 1
O=S(=O)(Cc1ccnnc1C(F)(F)F)C1CCCC2OCCC21 + nitric acid (O[N+](=O)[O-]) = O=[N+]([O-])c1cnnc(C(F)(F)F)c1CS(=O)(=O)C1CCCC2OCCC21 + water (O): nitration of the aromatic ring with nitric acid; -88
O=S(=O)(Cc1ccnnc1C(F)(F)F)C1CCCC2OCCC21 + methane (C) = CS(=O)(=O)C1CCCC2OCCC21 + Cc1ccnnc1C(F)(F)F: exchange of groups with methane; 4
O=S(=O)(NB(O)O)C1CC(B(O)O)CC1C(F)F + chlorine (ClCl) = O=S(=O)(NB(O)O)C1CC(B(O)O)CC1(Cl)C(F)F + hydrogen chloride (Cl): chlorination of a saturated carbon; -86
O=S(=O)(NB(O)O)C1CC(B(O)O)CC1C(F)F + methane (C) = CC1CC(B(O)O)CC1S(=O)(=O)NB(O)O + FCF: exchange of groups with methane; 47
O=S(=O)(NB(O)O)C1CC(B(O)O)CC1C(F)F + chlorine (ClCl) = O=S(=O)(NB(O)O)C1C(Cl)C(B(O)O)CC1C(F)F + hydrogen chloride (Cl): chlorination of a saturated carbon; -116
O=S(=O)(NC(=NO)c1cc2cnsc2cc1S)c1cncnn1 + nitric acid (O[N+](=O)[O-]) = O=[N+]([O-])c1c(C(=NO)NS(=O)(=O)c2cncnn2)c(S)cc2sncc12 + water (O): nitration of the aromatic ring with nitric acid; -96
O=S(=O)(NC(=NO)c1cc2cnsc2cc1S)c1cncnn1 + hydrogen ([H][H]) = O=S(=O)(NC(NO)c1cc2cnsc2cc1S)c1cncnn1: hydrogenation of the C=N bond; -53
O=S(=O)(NC(=NO)c1cc2cnsc2cc1S)c1cncnn1 + chlorine (ClCl) = O=S(=O)(NC(=NO)c1c(S)cc2sncc2c1Cl)c1cncnn1 + hydrogen chloride (Cl): chlorination of the aromatic ring; -113
O=S(=O)(NC(=NO)c1cc2cnsc2cc1S)c1cncnn1 + methane (C) = Cc1cc2cnsc2cc1S + O=S(=O)(NC=NO)c1cncnn1: exchange of groups with methane; 41
O=S(=O)(NC(F)(F)F)c1cscn1 + nitric acid (O[N+](=O)[O-]) = O=[N+]([O-])c1scnc1S(=O)(=O)NC(F)(F)F + water (O): nitration of the aromatic ring with nitric acid; -65
O=S(=O)(NC(F)(F)F)c1cscn1 + nitric acid (O[N+](=O)[O-]) = O=[N+]([O-])c1nc(S(=O)(=O)NC(F)(F)F)cs1 + water (O): nitration of the aromatic ring with nitric acid; -87
O=S(=O)(NC(F)(F)F)c1cscn1 + chlorine (ClCl) = O=S(=O)(NC(F)(F)F)c1csc(Cl)n1 + hydrogen chloride (Cl): chlorination of the aromatic ring; -108
O=S(=O)(NC(F)(F)F)c1cscn1 + chlorine (ClCl) = O=S(=O)(NC(F)(F)F)c1ncsc1Cl + hydrogen chloride (Cl): chlorination of the aromatic ring; -87